Distorted molecules: calculated forces (hartree/bohr, ±0.00018) and positions (bohr); atoms in the order of the SMILES, hydrogens last

O=C[C@H](Br)Cc1ccncc1

Energy above the relaxed shape: 0.2423 hartree

Forces:
O1 -0.1524 0.0543 0.0174
C2 0.1562 -0.0128 0.0021
C3 -0.0475 -0.1396 0.0370
Br4 -0.0165 0.0398 -0.0278
C5 -0.1001 0.0444 -0.0123
C6 0.0760 -0.1090 0.1622
C7 0.0171 -0.0109 -0.1578
C8 0.0619 -0.0596 0.2110
N9 -0.0076 0.0040 -0.0951
C10 -0.0937 0.0893 0.0756
C11 -0.0584 0.1357 -0.0725
H12 0.0134 0.0076 0.0044
H13 0.0313 0.0355 -0.0286
H14 0.0835 0.0079 -0.0681
H15 0.0023 0.0084 0.0075
H16 -0.0469 0.0589 0.0078
H17 -0.0133 0.0008 -0.0716
H18 0.0985 -0.1343 0.0050
H19 -0.0039 -0.0204 0.0037

Positions:
O1 0.367 -2.273 -4.643
C2 -2.056 -1.294 -4.279
C3 -2.295 1.517 -2.816
Br4 -3.908 3.295 -5.263
C5 0.113 2.285 -1.469
C6 0.566 0.614 0.463
C7 -0.310 1.186 3.085
C8 0.108 -0.349 4.926
N9 1.935 -2.155 5.369
C10 3.021 -2.740 2.965
C11 2.412 -1.832 0.716
H12 -3.790 -2.288 -4.941
H13 -3.830 0.667 -1.313
H14 1.197 2.647 -2.916
H15 -0.390 4.119 -0.719
H16 -1.675 2.466 3.320
H17 -0.332 0.123 7.231
H18 3.877 -4.262 2.740
H19 3.513 -1.993 -1.008

C/C=C/OC(C)=O

Energy above the relaxed shape: 0.0293 hartree

Forces:
C1 0.0395 0.0160 -0.0163
C2 -0.0321 0.0052 0.0138
C3 -0.0408 0.0009 -0.0347
O4 0.0432 -0.0308 0.0126
C5 0.0406 -0.0418 -0.0075
C6 0.0657 0.0453 0.0606
O7 -0.1157 0.0158 -0.0414
H8 -0.0183 -0.0057 0.0237
H9 0.0061 -0.0053 -0.0016
H10 -0.0301 0.0027 -0.0137
H11 0.0350 0.0006 0.0096
H12 0.0300 -0.0029 0.0147
H13 -0.0147 -0.0057 0.0081
H14 -0.0003 -0.0043 -0.0016
H15 -0.0080 0.0101 -0.0264

Positions:
C1 -0.117 -5.281 -2.224
C2 0.979 -2.960 -0.996
C3 -0.369 -0.877 -0.483
O4 0.602 1.221 0.679
C5 -0.759 3.303 1.076
C6 0.544 5.157 2.432
O7 -2.743 3.519 0.241
H8 1.141 -5.696 -3.923
H9 -0.298 -6.832 -0.905
H10 -1.913 -4.802 -2.891
H11 2.725 -3.170 -0.125
H12 -2.361 -0.619 -1.266
H13 2.334 5.699 1.443
H14 -0.588 6.851 2.711
H15 1.162 4.409 4.363

COC(=O)/C=C/CCF

Energy above the relaxed shape: 0.0099 hartree

Forces:
C1 0.0168 0.0170 0.0204
O2 -0.0058 -0.0112 -0.0128
C3 0.0089 0.0217 0.0346
O4 -0.0004 -0.0066 -0.0110
C5 -0.0161 -0.0187 -0.0118
C6 0.0347 0.0080 0.0469
C7 -0.0108 0.0179 0.0097
C8 0.0141 -0.0152 -0.0270
F9 -0.0128 -0.0124 0.0173
H10 0.0024 -0.0019 -0.0029
H11 -0.0216 -0.0129 -0.0134
H12 0.0016 0.0001 -0.0034
H13 -0.0033 0.0015 -0.0083
H14 -0.0174 0.0036 -0.0406
H15 0.0144 -0.0048 -0.0051
H16 0.0034 0.0032 0.0072
H17 -0.0058 0.0014 -0.0053
H18 -0.0023 0.0092 0.0054

Positions:
C1 4.797 4.871 -2.375
O2 3.598 3.348 -0.486
C3 1.476 2.136 -1.359
O4 0.560 2.524 -3.388
C5 0.396 0.635 0.758
C6 -1.755 -0.683 0.305
C7 -2.999 -2.346 2.207
C8 -3.154 -5.004 1.345
F9 -4.481 -6.401 3.026
H10 3.515 6.382 -2.936
H11 6.517 5.723 -1.423
H12 5.319 3.720 -3.980
H13 1.401 0.554 2.559
H14 -2.596 -0.503 -1.437
H15 -4.962 -1.673 2.622
H16 -1.971 -2.315 3.967
H17 -4.091 -5.144 -0.469
H18 -1.314 -5.947 1.066

C#CC[C@H]1CC[C@@H]1[C@@H]1CO1

Energy above the relaxed shape: 0.0323 hartree

Forces:
C1 0.0398 0.0008 -0.0214
C2 -0.0434 -0.0023 0.0135
C3 -0.0105 -0.0101 0.0229
C4 0.0050 0.0012 0.0249
C5 -0.0579 -0.0299 -0.0317
C6 -0.0219 -0.0149 0.0302
C7 -0.0028 0.0597 -0.0515
C8 0.0415 0.0578 0.0125
C9 -0.0015 0.0044 -0.0408
O10 -0.0293 -0.0132 0.0199
H11 0.0200 -0.0024 0.0000
H12 -0.0080 0.0179 0.0001
H13 0.0019 0.0029 -0.0082
H14 0.0024 -0.0015 -0.0014
H15 0.0401 -0.0015 0.0114
H16 0.0068 0.0086 -0.0002
H17 0.0085 0.0001 -0.0116
H18 0.0253 0.0077 0.0075
H19 -0.0184 -0.0124 0.0111
H20 -0.0048 -0.0737 -0.0127
H21 -0.0016 0.0176 0.0132
H22 0.0087 -0.0167 0.0122

Positions:
C1 -6.145 -1.084 -2.303
C2 -3.915 -1.168 -3.039
C3 -1.193 -1.241 -3.790
C4 0.418 0.303 -1.936
C5 -0.192 3.158 -1.269
C6 0.570 2.646 1.403
C7 0.208 -0.288 1.107
C8 1.945 -2.067 2.246
C9 3.457 -1.521 4.488
O10 4.673 -1.348 1.986
H11 -8.175 -0.922 -1.991
H12 -0.499 -3.249 -3.821
H13 -1.033 -0.496 -5.677
H14 2.401 0.158 -2.453
H15 -2.374 3.412 -1.586
H16 0.762 4.534 -2.411
H17 -0.526 3.478 2.987
H18 2.518 2.993 1.602
H19 -1.747 -0.662 1.344
H20 1.542 -3.827 1.694
H21 3.181 0.281 5.287
H22 4.095 -2.983 5.669

N#C[C@H](Br)COC(F)(F)F

Energy above the relaxed shape: 0.0202 hartree

Forces:
N1 0.0020 -0.0029 0.0002
C2 0.0041 0.0255 -0.0173
C3 0.0559 -0.1673 0.0429
Br4 -0.0020 0.0100 0.0051
C5 -0.0175 0.0202 -0.0083
O6 0.0027 -0.0002 0.0012
C7 0.0011 -0.0008 0.0008
F8 0.0002 0.0003 -0.0001
F9 -0.0005 0.0003 0.0000
F10 -0.0002 0.0003 -0.0002
H11 -0.0402 0.1156 -0.0229
H12 -0.0083 -0.0006 -0.0020
H13 0.0026 -0.0003 0.0007

Positions:
N1 -4.723 -3.320 1.975
C2 -3.450 -2.354 0.486
C3 -1.889 -0.911 -1.406
Br4 -1.986 -2.957 -4.546
C5 0.943 -1.115 -0.513
O6 1.165 0.256 1.805
C7 1.953 2.656 1.565
F8 4.304 2.803 0.667
F9 0.495 3.988 -0.025
F10 1.883 3.732 3.802
H11 -2.476 0.762 -1.743
H12 1.585 -3.026 -0.127
H13 2.113 -0.283 -1.982

COC[C@H]1C(=O)OC[C@H]1C(=O)OC

Energy above the relaxed shape: 0.3403 hartree

Forces:
C1 0.1340 0.1581 -0.0180
O2 -0.1962 -0.0602 0.1367
C3 0.0176 -0.0062 0.0967
C4 0.1075 0.1367 0.0089
C5 -0.0764 -0.0731 0.0738
O6 0.0256 0.0213 -0.0357
O7 0.0294 -0.0061 -0.0227
C8 -0.0047 0.1362 0.0097
C9 -0.0277 -0.0847 -0.1034
C10 -0.0505 -0.1002 0.0962
O11 0.0354 -0.0191 -0.0306
O12 -0.0182 0.1212 -0.0867
C13 0.0302 0.0618 -0.0289
H14 0.0306 -0.0430 -0.0078
H15 -0.0070 -0.0411 -0.0966
H16 0.0127 -0.0320 -0.0326
H17 -0.0053 -0.0176 -0.0719
H18 -0.0352 0.0052 -0.0007
H19 -0.0077 -0.0518 0.0138
H20 0.0225 -0.0345 -0.0021
H21 -0.0143 -0.0293 0.0319
H22 0.0418 0.0308 -0.0054
H23 0.0175 -0.0584 0.0230
H24 -0.0782 -0.0065 0.0525
H25 0.0165 -0.0075 -0.0002

Positions:
C1 4.982 0.158 -1.524
O2 3.272 0.393 0.059
C3 2.334 -2.176 0.536
C4 -0.298 -2.619 2.322
C5 0.824 -1.102 4.807
O6 1.589 -2.224 6.675
O7 -0.691 1.002 5.308
C8 -1.915 1.499 3.001
C9 -2.390 -0.787 1.745
C10 -2.012 -0.215 -1.425
O11 -1.807 -1.945 -2.839
O12 -3.273 1.724 -1.781
C13 -3.336 2.401 -4.621
H14 6.791 0.169 -0.656
H15 4.318 -0.205 -3.211
H16 5.207 2.483 -1.557
H17 1.948 -3.387 -0.885
H18 4.108 -3.053 1.479
H19 -0.591 -4.502 2.518
H20 -3.584 2.882 3.377
H21 -0.699 2.845 1.674
H22 -4.378 -1.841 1.965
H23 -3.887 4.634 -4.935
H24 -0.880 2.295 -6.067
H25 -4.919 1.376 -5.474